Conformers (calculated, isolated molecules, atoms numbered as in the SMILES, hydrogens last, ±0.4 kJ/mol)

**COC(=N)Cc1ccc(OC)cc1**

conformer,shape,ΔE (kJ/mol)
1,C1-O2-C3-N4 0°; O2-C3-C5-C6 179°; C3-C5-C6-C7 -94°; C8-C9-O10-C11 0°,0.0
2,C1-O2-C3-N4 0°; O2-C3-C5-C6 -180°; C3-C5-C6-C7 87°; C8-C9-O10-C11 -1°,0.0
3,C1-O2-C3-N4 -3°; O2-C3-C5-C6 -77°; C3-C5-C6-C7 -101°; C8-C9-O10-C11 0°,6.7
4,C1-O2-C3-N4 2°; O2-C3-C5-C6 73°; C3-C5-C6-C7 85°; C8-C9-O10-C11 -179°,6.9

**COC(=O)CC(=N)OCC(F)F**

conformer,shape,ΔE (kJ/mol)
1,C1-O2-C3-O4 0°; O2-C3-C5-C6 180°; C3-C5-C6-N7 -1°; C5-C6-O8-C9 177°; C6-O8-C9-C10 80°; hydrogen bond N7-H···O4 2.04 Å,0.0
2,C1-O2-C3-O4 0°; O2-C3-C5-C6 -179°; C3-C5-C6-N7 0°; C5-C6-O8-C9 179°; C6-O8-C9-C10 -179°; hydrogen bond N7-H···O4 2.05 Å,2.3
3,C1-O2-C3-O4 3°; O2-C3-C5-C6 40°; C3-C5-C6-N7 -120°; C5-C6-O8-C9 -174°; C6-O8-C9-C10 78°,5.5
4,C1-O2-C3-O4 0°; O2-C3-C5-C6 -162°; C3-C5-C6-N7 -109°; C5-C6-O8-C9 -173°; C6-O8-C9-C10 -81°,6.6
5,C1-O2-C3-O4 0°; O2-C3-C5-C6 -169°; C3-C5-C6-N7 -107°; C5-C6-O8-C9 -173°; C6-O8-C9-C10 -81°,6.7

**COC(=O)CC(=N)OCCO**

conformer,shape,ΔE (kJ/mol)
1,C1-O2-C3-O4 -1°; O2-C3-C5-C6 162°; C3-C5-C6-N7 9°; C5-C6-O8-C9 -171°; C6-O8-C9-C10 -74°; hydrogen bond N7-H···O4 2.03 Å; hydrogen bond O11-H···N7 1.90 Å,0.0
2,C1-O2-C3-O4 0°; O2-C3-C5-C6 -179°; C3-C5-C6-N7 110°; C5-C6-O8-C9 165°; C6-O8-C9-C10 -71°; hydrogen bond O11-H···O4 1.98 Å,7.3
3,C1-O2-C3-O4 -1°; O2-C3-C5-C6 162°; C3-C5-C6-N7 106°; C5-C6-O8-C9 180°; C6-O8-C9-C10 -67°; hydrogen bond O11-H···N7 1.95 Å,7.4
4,C1-O2-C3-O4 -1°; O2-C3-C5-C6 -44°; C3-C5-C6-N7 120°; C5-C6-O8-C9 172°; C6-O8-C9-C10 73°; hydrogen bond O11-H···N7 1.92 Å,7.4
5,C1-O2-C3-O4 2°; O2-C3-C5-C6 58°; C3-C5-C6-N7 -125°; C5-C6-O8-C9 -173°; C6-O8-C9-C10 178°,10.6

**COC(=O)CC(=N)OCCl**

conformer,shape,ΔE (kJ/mol)
1,C1-O2-C3-O4 1°; O2-C3-C5-C6 -173°; C3-C5-C6-N7 -3°; C5-C6-O8-C9 180°; C6-O8-C9-Cl10 -179°; hydrogen bond N7-H···O4 2.05 Å,0.0
2,C1-O2-C3-O4 1°; O2-C3-C5-C6 -166°; C3-C5-C6-N7 -104°; C5-C6-O8-C9 -175°; C6-O8-C9-Cl10 -180°,6.7

**COC(=O)CC(=N)OCF**

conformer,shape,ΔE (kJ/mol)
1,C1-O2-C3-O4 0°; O2-C3-C5-C6 176°; C3-C5-C6-N7 3°; C5-C6-O8-C9 -179°; C6-O8-C9-F10 -180°; hydrogen bond N7-H···O4 2.06 Å,0.0
2,C1-O2-C3-O4 1°; O2-C3-C5-C6 -160°; C3-C5-C6-N7 -9°; C5-C6-O8-C9 179°; C6-O8-C9-F10 -179°; hydrogen bond N7-H···O4 2.06 Å,0.1
3,C1-O2-C3-O4 0°; O2-C3-C5-C6 -65°; C3-C5-C6-N7 26°; C5-C6-O8-C9 -174°; C6-O8-C9-F10 83°,3.1
4,C1-O2-C3-O4 1°; O2-C3-C5-C6 -166°; C3-C5-C6-N7 -103°; C5-C6-O8-C9 -175°; C6-O8-C9-F10 180°,6.6

**COC(=O)COC(=N)CCC#N**

conformer,shape,ΔE (kJ/mol)
1,C1-O2-C3-O4 -5°; O2-C3-C5-O6 -14°; C3-C5-O6-C7 -69°; C5-O6-C7-N8 -7°; O6-C7-C9-C10 -65°,0.0
2,C1-O2-C3-O4 1°; O2-C3-C5-O6 171°; C3-C5-O6-C7 -71°; C5-O6-C7-N8 -13°; O6-C7-C9-C10 -86°,0.4
3,C1-O2-C3-O4 0°; O2-C3-C5-O6 168°; C3-C5-O6-C7 -72°; C5-O6-C7-N8 -3°; O6-C7-C9-C10 51°,3.6
4,C1-O2-C3-O4 1°; O2-C3-C5-O6 171°; C3-C5-O6-C7 -72°; C5-O6-C7-N8 -5°; O6-C7-C9-C10 54°,4.3
5,C1-O2-C3-O4 0°; O2-C3-C5-O6 178°; C3-C5-O6-C7 -71°; C5-O6-C7-N8 -14°; O6-C7-C9-C10 -60°,5.7